# Geometry, calculated (gas phase, Å, at the energy minimum)

19
C6H10OS2
H -2.367 -0.051 0.922
C 0.827 1.103 0.522
O -1.540 -1.832 -0.769
H 0.591 0.574 -2.522
H 1.625 -0.589 -1.649
H 2.334 0.526 -2.829
S 1.930 1.633 -0.799
H -0.641 -1.643 2.210
H -0.110 -2.935 0.117
H -1.347 0.655 2.190
C 1.566 0.413 -2.069
C -1.342 0.180 1.209
H 1.024 1.816 1.322
C -0.510 -1.094 1.276
H -1.057 2.095 0.195
C -0.662 1.080 0.186
C -0.748 -2.034 0.119
H -0.813 0.666 -0.809
S 1.238 -0.563 1.179
SMILES: CS[C@H]1CC[C@@H](C=O)S1

47
C15H29NOS
H -1.895 3.880 1.740
H -1.022 0.781 4.310
C 0.821 -4.346 0.724
C 0.013 1.757 -0.098
H 1.322 -1.897 -2.351
H -0.465 2.901 3.312
O 1.670 -3.826 1.740
H -2.238 -0.411 0.939
S 0.892 2.753 -2.445
C -0.336 0.624 0.897
H -0.519 2.125 -4.295
C -0.890 1.246 2.201
H 1.081 -5.384 0.502
H 1.850 -3.632 -1.011
H -1.516 -2.501 -0.133
C -0.778 -1.846 0.343
C 0.565 -2.032 -0.364
H -0.177 -4.346 1.155
H -0.677 -2.187 1.376
H -2.042 2.369 -0.052
H 1.999 0.214 -0.963
H 0.919 3.036 -4.785
C -1.321 -0.421 0.344
H 0.515 0.339 3.548
H 0.143 -3.951 -1.260
H -1.987 1.304 2.106
C 0.653 -1.312 -1.716
H 1.352 -1.630 0.280
H -0.251 4.378 1.326
H -0.981 3.581 -0.747
N -0.323 2.575 2.365
H -0.719 1.065 -2.027
C 0.236 1.301 -1.546
C -1.058 2.837 0.043
C -0.565 0.382 3.403
C 1.211 0.123 -1.716
H -1.631 -0.153 -0.666
C 0.861 -3.522 -0.552
C -0.914 3.516 1.410
H 0.597 0.123 1.166
H 1.066 1.319 -4.390
H -0.933 -0.634 3.262
H 0.962 2.186 0.238
H -0.321 -1.335 -2.217
C 0.551 2.245 -4.136
H 1.710 0.261 -2.675
H 2.572 -3.854 1.416
SMILES: CS[C@H]1CC[C@H](CCO)CC[C@H]2[C@@H]1CCN[C@@H]2C

47
C15H29NOS
C 3.299 1.564 -0.151
C -1.886 0.209 2.136
H -3.899 -1.388 1.360
C 0.885 1.735 0.462
H 0.927 2.827 0.410
H -2.284 -0.639 -0.554
H -0.821 1.986 2.826
H -0.821 1.244 -0.762
C -2.052 -2.314 0.759
C 4.308 1.512 -1.284
H 3.301 2.579 0.261
C 1.749 -0.329 -0.764
H -1.959 1.294 3.990
H -2.516 -3.006 0.056
C -0.459 -1.687 -1.038
H 4.310 0.533 -1.762
H -2.606 -1.709 -4.117
C -3.042 -1.885 1.824
H -2.730 0.765 1.707
C 1.876 1.183 -0.562
H -3.428 -2.751 2.364
C -1.466 -1.125 -0.005
H -1.151 -0.733 -3.876
C -1.232 1.057 3.216
N -2.460 -0.960 2.784
H 1.674 1.664 -1.524
H -1.230 -2.852 1.248
H -1.734 -1.436 3.310
H 4.077 3.320 -1.963
H -1.218 2.035 0.723
H 1.681 -0.819 0.211
H 1.228 1.466 1.468
C -0.902 -0.076 0.973
S -1.350 -2.605 -2.347
H 0.104 0.111 -2.113
C 0.584 -0.765 -1.678
H 0.997 -1.320 -2.520
H 3.635 0.905 0.657
H 0.002 -0.493 1.433
C -0.563 1.272 0.296
H -0.414 0.499 3.678
H 0.097 -2.489 -0.540
H 2.674 -0.697 -1.210
H -2.550 -0.547 -2.788
C -1.960 -1.253 -3.370
O 4.007 2.434 -2.324
H 5.316 1.687 -0.898
SMILES: CS[C@H]1CC[C@H](CCO)CC[C@@H]2[C@@H]1CCN[C@H]2C

47
C15H29NOS
N 0.332 -0.464 -3.583
H 1.462 2.287 3.660
H -0.345 -1.003 1.228
H 0.076 -0.561 -4.557
C -0.125 2.955 2.361
C 1.250 1.297 1.048
H -1.965 -0.181 0.164
H -0.169 -4.754 1.515
H -0.427 -2.013 -0.956
H -1.674 -2.185 -2.671
H -2.362 0.938 -1.108
H 2.197 -0.641 -1.639
H 1.372 1.639 0.021
H -0.521 0.866 2.209
H -1.199 -3.315 1.468
H -1.132 3.357 2.486
H 1.919 -1.781 -3.787
C 0.475 2.754 3.734
H -2.331 -1.200 -3.971
C 1.628 -0.180 1.184
C 1.496 -1.478 -1.694
C -1.544 0.615 -0.457
O 0.572 4.027 4.360
C 1.053 -1.653 -3.138
H -0.824 2.622 -0.252
H -1.232 0.803 -3.155
H 0.353 0.856 -1.425
H -2.112 2.199 0.853
H -0.521 -3.985 -0.037
H 2.581 -0.364 0.683
H 1.984 1.861 1.628
S 1.151 -2.817 1.285
C -0.334 -3.800 1.018
H 0.457 3.712 1.828
H 1.792 -0.389 2.244
H 0.941 3.907 5.236
C -1.185 1.826 0.409
H 2.012 -2.375 -1.352
H -0.167 2.086 4.317
C -1.989 -1.178 -2.936
C -0.858 -0.157 -2.787
C -0.165 1.661 1.542
C 0.588 -1.185 0.692
H 0.454 -2.573 -3.213
H -2.843 -0.919 -2.309
C -0.406 0.078 -1.336
C 0.284 -1.192 -0.810
SMILES: CS[C@H]1CC[C@@H](CCO)CC[C@H]2[C@H]1CCN[C@H]2C

25
C7H15NOS
H 2.426 2.890 2.433
H 1.033 2.396 3.099
C 0.371 0.581 1.171
C -0.263 1.450 0.098
H -0.692 -2.328 -0.361
H -0.481 2.445 0.472
S -0.513 -0.318 -2.492
C -1.110 -1.879 -3.163
H 2.187 0.429 2.291
H -1.512 -1.458 0.932
C -0.804 -1.349 0.105
H 0.906 -1.501 1.415
H 0.426 1.545 -0.751
C 0.528 -0.837 0.636
H -0.721 -2.732 -2.612
H -0.312 0.559 2.029
O -1.509 0.921 -0.350
H -0.758 -1.937 -4.189
N 1.530 2.475 2.221
H 1.263 -0.833 -0.174
H -2.199 -1.904 -3.164
H 2.355 1.262 0.752
C -1.416 -0.370 -0.888
C 1.704 1.153 1.623
H -2.437 -0.662 -1.134
SMILES: CS[C@H]1CC[C@@H](CN)CO1

40
C13H20ClN3OS2
C 1.187 -0.389 -0.080
C 0.030 1.199 2.273
C -5.051 -0.218 -1.848
H 3.531 -1.201 -0.993
C 2.973 -0.735 -1.801
H 1.177 -1.825 -1.651
O -2.278 -1.866 0.375
N -2.843 -0.674 -1.502
S 2.080 2.947 2.659
C -5.378 -0.860 -0.649
H 4.183 2.538 1.549
H -0.504 2.002 1.761
H -1.538 -0.245 2.054
H 2.074 0.569 2.529
H -0.867 -1.952 -1.127
H -6.403 -0.924 -0.305
N -4.451 -1.409 0.107
C -0.296 -0.420 0.309
H 3.334 0.280 -1.941
N -3.798 -0.127 -2.256
C 3.862 2.697 2.574
H 1.730 -1.091 0.565
C -0.481 -0.159 1.806
H 4.323 3.602 2.961
C -0.910 -1.766 -0.057
H 0.034 -0.948 2.365
H -0.811 0.360 -0.256
H -0.154 1.308 3.344
C 0.701 0.058 -2.555
H -5.798 0.234 -2.483
H 0.959 -0.254 -3.565
H -0.408 -2.573 0.476
H 0.947 1.116 -2.450
C 1.473 -0.778 -1.542
H 4.158 1.853 3.195
H -0.376 -0.054 -2.432
Cl 3.394 -1.635 -3.290
C 1.519 1.361 2.018
C -3.207 -1.289 -0.380
S 1.884 1.268 0.244
SMILES: CS[C@H]1CC[C@H](COc2nccnn2)[C@@H]([C@@H](C)CCl)S1